**Tautomeric equilibria, calculated (gas phase, 298.15 K, ±1.4 kJ/mol)**

| tautomer A | tautomer B | ΔH (A to B) (kJ/mol) | ΔG (A to B) (kJ/mol) | B at equilibrium (%) |
| --- | --- | --- | --- | --- |
| O=C(O)C1CCC1 (carboxycyclobutane) | OC(O)=C1CCC1 | 117 | 112 | <1 |